Computed vibrations of CC(=O)CCCCN(C)C, C8H17NO (gas phase, harmonic)

Harmonic vibrations (cm^-1): 46, 76, 83, 111, 132, 166, 210, 247, 260, 300, 310, 356, 406, 415, 451, 469, 508, 616, 740, 786, 802, 867, 919, 953, 979, 987, 1051, 1066, 1070, 1111, 1124, 1128, 1171, 1187, 1212, 1224, 1275, 1297, 1317, 1331, 1374, 1385, 1397, 1413, 1420, 1443, 1455, 1470, 1476, 1484, 1488, 1490, 1494, 1502, 1507, 1514, 1519, 1771, 2923, 2938, 2943, 3018, 3035, 3039, 3042, 3053, 3067, 3078, 3084, 3094, 3114, 3115, 3116, 3141, 3158
Zero-point energy: 642 kJ/mol
Entropy at 298.15 K (vibrations below 60 cm^-1 counted as 60): 449.8 J/(mol K)
Rotational constants (GHz): 1.557, 1.091, 0.861